Effects of one substituent (computed, isolated molecules, 298.15 K, ±2 kJ/mol)

Bond dissociation enthalpy:

{"substituent": "amino", "molecule": "C#Cc1ccc2c(N)c[nH]c2c1", "product": "C#Cc1ccc2c(c1)[N]C=C2N + [H]", "bond_dissociation_enthalpy_kj_per_mol": 335.6}
{"substituent": "acetamido", "molecule": "C#Cc1ccc2c(NC(C)=O)c[nH]c2c1", "product": "C#Cc1ccc2c(c1)[N]C=C2NC(C)=O + [H]", "bond_dissociation_enthalpy_kj_per_mol": 360.5}
{"substituent": "bromo", "molecule": "C#Cc1ccc2c(Br)c[nH]c2c1", "product": "C#Cc1ccc2c(c1)[N]C=C2Br + [H]", "bond_dissociation_enthalpy_kj_per_mol": 372.4}
{"substituent": "isopropyl", "molecule": "C#Cc1ccc2c(C(C)C)c[nH]c2c1", "product": "C#Cc1ccc2c(c1)[N]C=C2C(C)C + [H]", "bond_dissociation_enthalpy_kj_per_mol": 377.6}
{"substituent": "H", "molecule": "C#Cc1ccc2cc[nH]c2c1", "product": "C#Cc1ccc2c(c1)[N]C=C2 + [H]", "bond_dissociation_enthalpy_kj_per_mol": 385.7}
{"substituent": "cyano", "molecule": "C#Cc1ccc2c(C#N)c[nH]c2c1", "product": "C#Cc1ccc2c(c1)[N]C=C2C#N + [H]", "bond_dissociation_enthalpy_kj_per_mol": 387.7}
{"substituent": "formyl", "molecule": "C#Cc1ccc2c(C=O)c[nH]c2c1", "product": "C#Cc1ccc2c(c1)[N]C=C2C=O + [H]", "bond_dissociation_enthalpy_kj_per_mol": 394.2}
{"substituent": "carboxy", "molecule": "C#Cc1ccc2c(C(=O)O)c[nH]c2c1", "product": "C#Cc1ccc2c(c1)[N]C=C2C(=O)O + [H]", "bond_dissociation_enthalpy_kj_per_mol": 395.2}

{"substituent": "carbamoyl", "molecule": "NC(=O)c1ccc2nc(CO)[nH]c2c1", "product": "NC(=O)c1[c]c2[nH]c(CO)nc2cc1 + [H]", "bond_dissociation_enthalpy_kj_per_mol": 470.6}
{"substituent": "isopropyl", "molecule": "CC(C)c1ccc2nc(CO)[nH]c2c1", "product": "CC(C)c1[c]c2[nH]c(CO)nc2cc1 + [H]", "bond_dissociation_enthalpy_kj_per_mol": 472.8}
{"substituent": "methylthio", "molecule": "CSc1ccc2nc(CO)[nH]c2c1", "product": "CSc1[c]c2[nH]c(CO)nc2cc1 + [H]", "bond_dissociation_enthalpy_kj_per_mol": 473.1}
{"substituent": "vinyl", "molecule": "C=Cc1ccc2nc(CO)[nH]c2c1", "product": "C=Cc1[c]c2[nH]c(CO)nc2cc1 + [H]", "bond_dissociation_enthalpy_kj_per_mol": 476.3}
{"substituent": "acetamido", "molecule": "CC(=O)Nc1ccc2nc(CO)[nH]c2c1", "product": "CC(=O)Nc1[c]c2[nH]c(CO)nc2cc1 + [H]", "bond_dissociation_enthalpy_kj_per_mol": 477.3}
{"substituent": "hydroxymethyl", "molecule": "OCc1ccc2nc(CO)[nH]c2c1", "product": "OCc1[c]c2[nH]c(CO)nc2cc1 + [H]", "bond_dissociation_enthalpy_kj_per_mol": 477.6}
{"substituent": "methoxycarbonyl", "molecule": "COC(=O)c1ccc2nc(CO)[nH]c2c1", "product": "COC(=O)c1[c]c2[nH]c(CO)nc2cc1 + [H]", "bond_dissociation_enthalpy_kj_per_mol": 479.3}
{"substituent": "carboxy", "molecule": "O=C(O)c1ccc2nc(CO)[nH]c2c1", "product": "O=C(O)c1[c]c2[nH]c(CO)nc2cc1 + [H]", "bond_dissociation_enthalpy_kj_per_mol": 479.8}

Hydrogenation of the C#C bond to C=C with [H][H]:

{"substituent": "acetoxy", "molecule": "CC(=O)OCC#CC(F)F", "product": "CC(=O)OCC=CC(F)F", "reaction_enthalpy_kj_per_mol": -199.6}
{"substituent": "methoxycarbonyl", "molecule": "COC(=O)CC#CC(F)F", "product": "COC(=O)CC=CC(F)F", "reaction_enthalpy_kj_per_mol": -195.7}
{"substituent": "4-cyanophenyl", "molecule": "N#Cc1ccc(CC#CC(F)F)cc1", "product": "N#Cc1ccc(CC=CC(F)F)cc1", "reaction_enthalpy_kj_per_mol": -194.1}
{"substituent": "methylsulfonyl", "molecule": "CS(=O)(=O)CC#CC(F)F", "product": "CS(=O)(=O)CC=CC(F)F", "reaction_enthalpy_kj_per_mol": -194.0}
{"substituent": "oxiranyl", "molecule": "FC(F)C#CCC1CO1", "product": "FC(F)C=CCC1CO1", "reaction_enthalpy_kj_per_mol": -190.1}
{"substituent": "H", "molecule": "CC#CC(F)F", "product": "CC=CC(F)F", "reaction_enthalpy_kj_per_mol": -185.9}
{"substituent": "isopropyl", "molecule": "CC(C)CC#CC(F)F", "product": "CC(C)CC=CC(F)F", "reaction_enthalpy_kj_per_mol": -184.7}